**Reaction enthalpies from bond strengths (computed, isolated molecules, 298.15 K, bond dissociation enthalpies in kJ/mol, ±2 kJ/mol)**

C=CC(CC[N+](=O)[O-])CS(C)(=O)=O + O → C=CC(O)CC[N+](=O)[O-] + CS(C)(=O)=O; broken C-C in C=CC(CC[N+](=O)[O-])CS(C)(=O)=O 329, O-H in O 496; formed C-O in C=CC(O)CC[N+](=O)[O-] 346, C-H in CS(C)(=O)=O 438; ΔH 825 - 784 = 41 kJ/mol

C=CCCC(CC#N)OC + ClCl → C=CCCC(Cl)OC + N#CCCl; broken C-C in C=CCCC(CC#N)OC 335, Cl-Cl in ClCl 242; formed C-Cl in C=CCCC(Cl)OC 357, C-Cl in N#CCCl 297; ΔH 577 - 654 = -77 kJ/mol